Relaxed molecules, calculated positions (Å). Atoms in the order of the SMILES, hydrogens last

18
C6H9NO2
N 1.159 2.016 -4.050
C 0.869 1.906 -2.936
C 0.505 1.728 -1.532
C 0.354 0.251 -1.187
C 0.003 0.047 0.268
O -0.095 0.990 1.028
C -0.224 -1.373 0.721
C -0.472 -1.475 2.216
O -1.659 -0.814 2.598
H -0.423 2.261 -1.335
H 1.269 2.187 -0.906
H -0.418 -0.216 -1.801
H 1.277 -0.293 -1.400
H -1.081 -1.769 0.171
H 0.640 -1.974 0.424
H 0.388 -1.078 2.759
H -0.595 -2.519 2.495
H -1.496 0.125 2.470

Bonds of each atom but hydrogen, with their lengths:
N1: C2 1.156
C2: N1 1.156, C3 1.461
C3: C2 1.461, C4 1.524, H10 1.088, H11 1.089
C4: C3 1.524, C5 1.511, H12 1.091, H13 1.092
C5: C4 1.511, O6 1.215, C7 1.508
O6: C5 1.215
C7: C5 1.508, C8 1.519, H14 1.093, H15 1.094
C8: C7 1.519, O9 1.411, H16 1.092, H17 1.088
O9: C8 1.411, H18 0.962

Double bond: C5=O6
Triple bond: N1#C2

SMILES: N#CCCC(=O)CCO

17
C5H11N
C -0.098 -2.738 0.294
C -0.466 -1.291 0.181
C 0.385 -0.367 -0.286
N 0.123 0.979 -0.526
C 1.225 1.867 -0.207
C -1.155 1.469 -0.071
H 0.944 -2.899 0.017
H -0.234 -3.104 1.313
H -0.716 -3.361 -0.353
H -1.469 -1.010 0.470
H 1.394 -0.660 -0.557
H 1.038 2.847 -0.643
H 2.145 1.471 -0.632
H 1.368 1.988 0.875
H -1.957 0.898 -0.535
H -1.260 2.511 -0.363
H -1.267 1.397 1.021

Bonds of each atom but hydrogen, with their lengths:
C1: C2 1.497, H7 1.090, H8 1.091, H9 1.090
C2: C1 1.497, C3 1.340, H10 1.081
C3: C2 1.340, N4 1.392, H11 1.085
N4: C3 1.392, C5 1.451, C6 1.442
C5: N4 1.451, H12 1.089, H13 1.088, H14 1.098
C6: N4 1.442, H15 1.088, H16 1.087, H17 1.100

Double bond: C2=C3

SMILES: C/C=C/N(C)C

31
C13H18
C 1.643 0.345 0.328
C 0.687 1.520 0.525
C 1.289 2.461 1.571
C 0.541 2.268 -0.799
C -0.702 1.141 1.020
C -0.963 0.054 2.025
C -1.527 -0.073 0.635
C -1.081 -1.138 -0.307
C -1.231 -0.945 -1.684
C -0.830 -1.919 -2.589
C -0.277 -3.111 -2.131
C -0.145 -3.323 -0.765
C -0.550 -2.345 0.138
H 1.750 -0.250 1.236
H 2.631 0.736 0.075
H 1.327 -0.312 -0.479
H 0.642 3.323 1.743
H 1.424 1.945 2.523
H 2.262 2.828 1.242
H 1.514 2.621 -1.149
H -0.112 3.136 -0.688
H 0.121 1.619 -1.567
H -1.314 2.026 1.160
H -1.639 0.247 2.843
H -0.131 -0.590 2.271
H -2.584 0.147 0.549
H -1.660 -0.019 -2.044
H -0.947 -1.749 -3.651
H 0.041 -3.869 -2.833
H 0.271 -4.252 -0.399
H -0.447 -2.521 1.200

Bonds of each atom but hydrogen, with their lengths:
C1: C2 1.528, H14 1.091, H15 1.092, H16 1.088
C2: C1 1.528, C3 1.530, C4 1.528, C5 1.522
C3: C2 1.530, H17 1.091, H18 1.091, H19 1.091
C4: C2 1.528, H20 1.093, H21 1.092, H22 1.090
C5: C2 1.522, C6 1.503, C7 1.517, H23 1.085
C6: C5 1.503, C7 1.505, H24 1.079, H25 1.080
C7: C5 1.517, C6 1.505, C8 1.490, H26 1.083
C8: C7 1.490, C9 1.399, C13 1.392
C9: C8 1.399, C10 1.389, H27 1.082
C10: C9 1.389, C11 1.392, H28 1.082
C11: C10 1.392, C12 1.389, H29 1.081
C12: C11 1.389, C13 1.391, H30 1.082
C13: C8 1.392, C12 1.391, H31 1.081

Aromatic bonds: C8:C9, C8:C13, C9:C10, C10:C11, C11:C12, C12:C13

SMILES: CC(C)(C)[C@@H]1C[C@@H]1c1ccccc1